**Computed bond lengths and angles (isolated molecules, atoms numbered as in the SMILES, hydrogens last)**

**C#CC[C@H]1C[N@]1CCO**

bond: length (Å)
- C1#C2: 1.206
- C2-C3: 1.463
- C3-C4: 1.508
- C4-C5: 1.479
- C5-N6: 1.462
- N6-C7: 1.457
- C7-C8: 1.514
- C8-O9: 1.416
- N6-C4: 1.458

angle: value (degrees)
- C1-C2-C3: 178.1
- C2-C3-C4: 111.5
- C3-C4-C5: 120.9
- C3-C4-N6: 115.8
- C5-C4-N6: 59.7
- C4-C5-N6: 59.4
- C5-N6-C7: 114.9
- C5-N6-C4: 60.9
- C7-N6-C4: 115.6
- N6-C7-C8: 110.7
- C7-C8-O9: 112.7

**C#CC[C@H]1C[N@]1CO**

bond: length (Å)
- C1#C2: 1.205
- C2-C3: 1.462
- C3-C4: 1.508
- C4-C5: 1.479
- C5-N6: 1.467
- N6-C7: 1.449
- C7-O8: 1.401
- N6-C4: 1.456

angle: value (degrees)
- C1-C2-C3: 178.3
- C2-C3-C4: 111.8
- C3-C4-C5: 121.0
- C3-C4-N6: 116.0
- C5-C4-N6: 59.9
- C4-C5-N6: 59.3
- C5-N6-C7: 114.0
- C5-N6-C4: 60.8
- C7-N6-C4: 114.5
- N6-C7-O8: 110.5

**C#CC[C@H]1C[N@]1OC**

bond: length (Å)
- C1#C2: 1.205
- C2-C3: 1.462
- C3-C4: 1.506
- C4-C5: 1.478
- C5-N6: 1.465
- N6-O7: 1.434
- O7-C8: 1.415
- N6-C4: 1.476

angle: value (degrees)
- C1-C2-C3: 178.2
- C2-C3-C4: 111.7
- C3-C4-C5: 121.7
- C3-C4-N6: 115.3
- C5-C4-N6: 59.5
- C4-C5-N6: 60.2
- C5-N6-O7: 107.1
- C5-N6-C4: 60.3
- O7-N6-C4: 109.2
- N6-O7-C8: 106.6

**C#CC[C@H]1C[N@@]1S(C)(=O)=O**

bond: length (Å)
- C1#C2: 1.205
- C2-C3: 1.462
- C3-C4: 1.514
- C4-C5: 1.478
- C5-N6: 1.474
- N6-S7: 1.661
- S7-C8: 1.757
- S7=O9: 1.428
- S7=O10: 1.434
- N6-C4: 1.473

angle: value (degrees)
- C1-C2-C3: 178.0
- C2-C3-C4: 109.5
- C3-C4-C5: 120.3
- C3-C4-N6: 121.9
- C5-C4-N6: 59.9
- C4-C5-N6: 59.9
- C5-N6-S7: 118.9
- C5-N6-C4: 60.2
- S7-N6-C4: 119.1
- N6-S7-C8: 99.6
- N6-S7-O9: 106.9
- N6-S7-O10: 111.5
- C8-S7-O9: 109.3
- C8-S7-O10: 108.1

**C#CC[C@H]1C[N@]1[SiH3]**

bond: length (Å)
- C1#C2: 1.205
- C2-C3: 1.462
- C3-C4: 1.510
- C4-C5: 1.477
- C5-N6: 1.467
- N6-Si7: 1.726
- N6-C4: 1.456

angle: value (degrees)
- C1-C2-C3: 178.4
- C2-C3-C4: 111.8
- C3-C4-C5: 120.5
- C3-C4-N6: 115.8
- C5-C4-N6: 60.0
- C4-C5-N6: 59.3
- C5-N6-Si7: 120.8
- C5-N6-C4: 60.7
- Si7-N6-C4: 121.6

**C#CC[C@H]1CN1c1ccco1**

bond: length (Å)
- C1#C2: 1.205
- C2-C3: 1.462
- C3-C4: 1.507
- C4-C5: 1.480
- C5-N6: 1.472
- N6-C7: 1.391
- C7:C8: 1.358
- C8:C9: 1.436
- C9:C10: 1.352
- C10:O11: 1.368
- N6-C4: 1.456
- O11:C7: 1.355

angle: value (degrees)
- C1-C2-C3: 177.8
- C2-C3-C4: 111.3
- C3-C4-C5: 121.7
- C3-C4-N6: 115.9
- C5-C4-N6: 60.2
- C4-C5-N6: 59.1
- C5-N6-C7: 116.5
- C5-N6-C4: 60.7
- C7-N6-C4: 116.1
- N6-C7-C8: 133.3
- N6-C7-O11: 115.5
- C8-C7-O11: 111.1
- C7-C8-C9: 105.5
- C8-C9-C10: 106.4